# Electron affinities of radicals, computed (isolated molecules, 298.15 K, ±3 kJ/mol)

radical	anion	electron affinity (kJ/mol)
[CH2]C(=O)Nc1cccc(NCC(F)(F)F)c1	[CH2-]C(=O)Nc1cccc(NCC(F)(F)F)c1	197
CC(=O)[N]c1cccc(NCC(F)(F)F)c1	CC(=O)[N-]c1cccc(NCC(F)(F)F)c1	272
CC(=O)Nc1cccc([N]CC(F)(F)F)c1	CC(=O)Nc1cccc([N-]CC(F)(F)F)c1	227